Calculated forces (±0.009 eV/Å), one bond to hydrogen stretched or pressed. Atoms in the order of the SMILES, hydrogens last

molecule               bond    relaxed length (Å)  length (Å)  force on H, away from its neighbour (eV/Å)  energy above the relaxed shape (eV)
C=CC/C=C\C=C\c1ccccc1  C3–H17  1.093               0.961       6.262                                       0.361